**Calculated bond strengths (gas phase, 298.15 K, ±0.5 kcal/mol)**

N#CC1CNCC1S:

bond: radicals formed; bond dissociation enthalpy (kcal/mol)
- C-C: [C]#N + SC1[CH]CNC1; 115.9
- C-S: N#CC1[CH]CNC1 + [SH] (sulfanyl radical); 72.8
- C-H: N#C[C]1CNCC1S + [H] (hydrogen atom); 89.1
- C-H: N#CC1[CH]NCC1S + [H] (hydrogen atom); 91.1
- N-H: N#CC1C[N]CC1S + [H] (hydrogen atom); 92.7
- C-H: N#CC1CN[CH]C1S + [H] (hydrogen atom); 90.6
- C-H: N#CC1CNC[C]1S + [H] (hydrogen atom); 92.0
- S-H: N#CC1CNCC1[S] + [H] (hydrogen atom); 87.4

N#CC1CNCO1:

- C-C: [C]#N + [CH]1CNCO1; 113.1
- C-H: N#C[C]1CNCO1 + [H] (hydrogen atom); 86.0
- C-H: N#CC1[CH]NCO1 + [H] (hydrogen atom); 96.5
- N-H: N#CC1C[N]CO1 + [H] (hydrogen atom); 94.1
- C-H: N#CC1CN[CH]O1 + [H] (hydrogen atom); 95.3

N#CC1CSC(Br)(Br)S1:

- C-C: [C]#N + BrC1(Br)S[CH]CS1; 106.5
- C-Br: N#CC1CS[C](Br)S1 + [Br] (bromine atom); 50.9
- C-H: N#C[C]1CSC(Br)(Br)S1 + [H] (hydrogen atom); 83.3
- C-H: N#CC1[CH]SC(Br)(Br)S1 + [H] (hydrogen atom); 93.0